## Electron affinities of radicals (computed, isolated molecules, 298.15 K, ±2 kJ/mol)

radical	anion	electron affinity (kJ/mol)
[S]c1cc2ccc(Cl)cc2o1	[S-]c1cc2ccc(Cl)cc2o1	263.9
C[C](C=O)c1ccc(C(F)(F)F)cc1	C[C-](C=O)c1ccc(C(F)(F)F)cc1	237.3